# Bond lengths and angles of NS(=O)(=O)[C@H]1CC[C@H]2C[C@H](NCn3cccc3)CC[C@H]21 (computed, gas phase, atoms numbered as in the SMILES, hydrogens last)

| bond | length (Å) |
| --- | --- |
| N1-S2 | 1.651 |
| S2=O3 | 1.430 |
| S2=O4 | 1.431 |
| S2-C5 | 1.773 |
| C5-C6 | 1.537 |
| C6-C7 | 1.546 |
| C7-C8 | 1.540 |
| C8-C9 | 1.524 |
| C9-C10 | 1.522 |
| C10-N11 | 1.463 |
| N11-C12 | 1.443 |
| C12-N13 | 1.456 |
| N13:C14 | 1.370 |
| C14:C15 | 1.375 |
| C15:C16 | 1.420 |
| C16:C17 | 1.375 |
| C10-C18 | 1.522 |
| C18-C19 | 1.524 |
| C19-C20 | 1.529 |
| C20-C5 | 1.535 |
| C20-C8 | 1.538 |
| C17:N13 | 1.370 |
| N1-H21 | 1.010 |
| N1-H22 | 1.010 |
| C5-H23 | 1.092 |
| C6-H24 | 1.088 |
| C6-H25 | 1.088 |
| C7-H26 | 1.089 |
| C7-H27 | 1.089 |
| C8-H28 | 1.094 |
| C9-H29 | 1.093 |
| C9-H30 | 1.095 |
| C10-H31 | 1.099 |
| N11-H32 | 1.013 |
| C12-H33 | 1.088 |
| C12-H34 | 1.088 |
| C14-H35 | 1.077 |
| C15-H36 | 1.076 |
| C16-H37 | 1.076 |
| C17-H38 | 1.077 |
| C18-H39 | 1.094 |
| C18-H40 | 1.091 |
| C19-H41 | 1.090 |
| C19-H42 | 1.093 |
| C20-H43 | 1.091 |

| angle | value (degrees) |
| --- | --- |
| N1-S2-O3 | 106.9 |
| N1-S2-O4 | 108.0 |
| N1-S2-C5 | 102.2 |
| O3-S2-O4 | 121.1 |
| O3-S2-C5 | 109.7 |
| O4-S2-C5 | 107.3 |
| S2-C5-C6 | 114.2 |
| S2-C5-C20 | 114.2 |
| C6-C5-C20 | 105.6 |
| C5-C6-C7 | 104.6 |
| C6-C7-C8 | 105.8 |
| C7-C8-C9 | 115.6 |
| C7-C8-C20 | 104.0 |
| C9-C8-C20 | 113.7 |